Electron affinities of radicals, calculated (isolated molecules, 298.15 K, ±0.02 eV)

radical	anion	electron affinity (eV)
CC(=O)NCC(C)(C)[NH]	CC(=O)NCC(C)(C)[NH-]	1.559
[CH2]C(=O)NCC(C)(C)C(C)(C)C	[CH2-]C(=O)NCC(C)(C)C(C)(C)C	1.632
[CH2]C(=O)NCC(C)(C)F	[CH2-]C(=O)NCC(C)(C)F	1.680
[CH2]C(=O)NCC(C)(C)N	[CH2-]C(=O)NCC(C)(C)N	1.701
[CH2]C(=O)NCC(C)(C)Cc1ccccc1	[CH2-]C(=O)NCC(C)(C)Cc1ccccc1	1.795
[CH2]C(=O)NCC(C)(C)C=O	[CH2-]C(=O)NCC(C)(C)C=O	1.834
[CH2]C(=O)NCC(C)(C)C(N)=O	[CH2-]C(=O)NCC(C)(C)C(N)=O	2.171
CC(=O)[N]CC(C)(C)C(C)(C)C	CC(=O)[N-]CC(C)(C)C(C)(C)C	2.717
CC(=O)[N]CC(C)(C)N	CC(=O)[N-]CC(C)(C)N	2.823
CC(=O)[N]CC(C)(C)Cc1ccccc1	CC(=O)[N-]CC(C)(C)Cc1ccccc1	2.842
CC(=O)[N]CC(C)(C)F	CC(=O)[N-]CC(C)(C)F	2.887
CC(=O)[N]CC(C)(C)C=O	CC(=O)[N-]CC(C)(C)C=O	3.004
CC(=O)[N]CC(C)(C)C(N)=O	CC(=O)[N-]CC(C)(C)C(N)=O	3.247
CC(=O)NCC(C)(C)C([NH])=O	CC(=O)NCC(C)(C)C([NH-])=O	3.414